## Calculated proton affinities of C=COCCCO (isolated molecules, 298.15 K, from a machine-learned potential, ±0.4 kcal/mol)

ion formed	atom	proton affinity (kcal/mol)
C=COCCC[OH2+]	O	202.7
C=C[OH+]CCCO	O	202.5